**Calculated geometry and vibrations (isolated molecules, Å, at the energy minimum)**

CN[C@@H](NO)C(=O)NC(F)(F)n1ncnn1, C5H9F2N7O2

25
CN[C@@H](NO)C(=O)NC(F)(F)n1ncnn1 C5H9F2N7O2
C 0.5409 -1.2783 -0.5449
N 0.3117 1.0635 0.0894
H 2.0650 -0.5137 -1.5759
N -1.9564 2.5390 2.4599
N 1.3022 -2.4122 -0.0370
O 0.1544 -0.5342 1.7070
H 0.3756 1.1880 -0.9106
N -1.4739 1.9114 1.3986
H -3.9175 2.3610 3.2181
O 2.5899 -1.8768 0.3310
H -0.4598 -1.6640 -0.7628
C -3.1956 2.0825 2.4739
C 0.9361 -1.5629 -2.9123
H -0.1216 -1.6571 -3.1521
H 0.8861 -2.6538 0.8602
N -2.3477 1.1294 0.7774
C -0.1331 2.1335 0.8771
C 0.3349 -0.2275 0.5527
H 3.1977 -2.5021 -0.0688
F 0.6579 2.3773 1.9147
N -3.4539 1.2241 1.4580
N 1.0824 -0.6973 -1.7439
H 1.4345 -1.1002 -3.7602
H 1.3468 -2.5629 -2.7566
F -0.1566 3.2332 0.1073

Vibrational wavenumbers, cm⁻¹: 26, 36, 49, 79, 89, 120, 134, 153, 189, 194, 246, 255, 298, 351, 354, 369, 402, 406, 460, 517, 578, 592, 627, 665, 708, 719, 787, 820, 865, 892, 902, 984, 1000, 1003, 1031, 1074, 1091, 1129, 1144, 1150, 1166, 1179, 1214, 1243, 1254, 1265, 1318, 1323, 1330, 1354, 1372, 1391, 1459, 1490, 1492, 1501, 1510, 1521, 1533, 1796, 3026, 3046, 3101, 3137, 3300, 3457, 3513, 3576, 3839
Zero-point energy: 114.6 kcal/mol
Entropy at 298.15 K (vibrations below 60 cm^-1 counted as 60): 521.4 J/(mol K)
Rotational constants (GHz): 0.965, 0.315, 0.307

Cc1ccc(-c2cc(O)no2)cc1, C10H9NO2

22
Cc1ccc(-c2cc(O)no2)cc1 C10H9NO2
H 0.6472 -3.1077 -0.5305
H -2.7505 2.6723 2.3266
C -0.9542 -0.6183 0.2714
H 1.4572 1.6653 -0.3817
H -2.9148 -0.1671 0.9936
C 0.5022 1.2647 -0.0754
C 1.3394 -1.0176 -0.5673
N 3.3994 -1.4668 -1.3155
O 3.2534 -3.7685 -1.4842
H -2.7399 3.5239 0.7871
H 4.1581 -3.6177 -1.7773
C 0.2876 -0.1136 -0.1184
C 2.7198 -2.5749 -1.1886
C -0.5080 2.1138 0.3541
C -1.9562 0.2393 0.6986
H -3.8149 2.1447 1.0281
H -0.3301 3.1809 0.3784
C -2.8251 2.5410 1.2465
O 2.5151 -0.4606 -0.9168
C 1.4018 -2.3683 -0.7177
H -1.1383 -1.6832 0.2382
C -1.7493 1.6185 0.7509

Vibrational wavenumbers, cm⁻¹: 17, 24, 66, 114, 166, 290, 296, 311, 387, 389, 407, 430, 503, 505, 597, 647, 663, 706, 724, 728, 787, 812, 837, 854, 956, 968, 969, 989, 1010, 1033, 1042, 1065, 1080, 1135, 1203, 1207, 1245, 1255, 1298, 1332, 1350, 1418, 1443, 1497, 1500, 1527, 1552, 1573, 1617, 1656, 1675, 3040, 3108, 3130, 3176, 3179, 3196, 3212, 3292, 3804
Zero-point energy: 107.2 kcal/mol
Entropy at 298.15 K (vibrations below 60 cm^-1 counted as 60): 438.1 J/(mol K)
Rotational constants (GHz): 3.233, 0.368, 0.331

C[S@@](=O)C/C=C\Cc1ccccc1, C11H14OS

27
C[S@@](=O)C/C=C\Cc1ccccc1 C11H14OS
C -1.3638 -2.9415 -2.5884
C -0.4743 -0.7345 -2.9580
C -1.3354 -2.7122 -1.2157
H 2.1655 0.1601 -1.2255
H -0.9521 -2.1177 -4.5278
C -0.8769 -1.4996 -0.7141
C 1.2169 1.7740 1.7010
H -0.1440 0.0395 -3.6398
C 0.0772 0.8094 -1.0390
C -0.1270 1.7979 4.0236
O -0.4938 -0.1601 2.3092
H -0.8444 2.3833 3.4514
C 1.4872 0.6627 -0.5443
C -0.4452 -0.4982 -1.5855
H -0.6377 1.2448 4.8074
H 1.8460 2.4903 2.2318
H 0.3246 2.2794 1.3322
H 3.0217 0.8632 0.8470
H -1.6735 -3.4792 -0.5328
C -0.9307 -1.9498 -3.4601
H 0.0558 1.5564 -1.8370
H -1.7229 -3.8850 -2.9749
H -0.8506 -1.3183 0.3531
S 0.6267 0.5802 2.9402
H -0.5766 1.1530 -0.2391
H 0.6459 2.4311 4.4564
C 1.9813 1.0707 0.6286

Vibrational wavenumbers, cm⁻¹: 28, 35, 50, 69, 97, 165, 204, 218, 274, 286, 325, 347, 370, 412, 448, 492, 550, 600, 628, 659, 698, 715, 762, 767, 836, 867, 897, 928, 941, 950, 959, 990, 994, 1003, 1015, 1018, 1051, 1076, 1099, 1113, 1170, 1179, 1203, 1223, 1230, 1238, 1284, 1328, 1333, 1334, 1370, 1432, 1453, 1460, 1474, 1476, 1489, 1534, 1633, 1653, 1703, 3030, 3041, 3049, 3105, 3117, 3146, 3146, 3158, 3164, 3172, 3177, 3185, 3193, 3204
Zero-point energy: 140.1 kcal/mol
Entropy at 298.15 K (vibrations below 60 cm^-1 counted as 60): 482.5 J/(mol K)
Rotational constants (GHz): 1.579, 0.341, 0.298

CN(C)[C@@H]1CC[C@@](NC(=O)CN)(S(N)(=O)=O)[C@H](O)C1, C10H22N4O4S

41
CN(C)[C@@H]1CC[C@@](NC(=O)CN)(S(N)(=O)=O)[C@H](O)C1 C10H22N4O4S
N 1.3491 -1.1698 -0.0990
H 1.9401 1.3493 -0.2465
H -3.9108 0.1717 0.6654
C 0.9935 1.2457 0.2806
O -1.1901 -1.3753 0.2311
H 3.1303 1.4725 2.3163
H 2.8591 -2.0220 -2.5583
C -0.1763 1.5084 -0.6587
N 1.6371 -3.3818 -1.5568
H -2.3603 0.5028 1.8336
H 1.5981 -3.9115 -2.4143
C 2.5851 -1.2973 -0.6035
C 2.7635 -2.4603 -1.5649
C -3.8766 0.8522 -0.1791
H -0.0307 2.4529 -1.1814
H -1.6937 -0.8046 -0.3803
C 0.8915 -0.1792 0.8390
C -1.5352 1.4916 0.0733
H -0.5848 -1.1218 2.1347
O 1.0723 0.4598 3.3733
H 0.9891 1.9643 1.1023
H 1.7172 -4.0436 -0.7970
S 1.8220 -0.2995 2.4161
H 3.7287 -2.9074 -1.3192
H 3.7038 0.1834 1.3753
H -4.1789 1.8540 0.1568
H -4.6000 0.5047 -0.9133
H -0.1773 0.7211 -1.4162
C -1.3923 0.7367 1.3994
H -1.7153 1.5685 -2.6016
C -0.5987 -0.5438 1.2123
H -3.4153 1.1199 -2.6817
H -0.8748 1.3635 2.1233
N -2.5527 0.8642 -0.7977
H -1.8453 2.5258 0.2925
H -2.9412 2.6397 -1.8975
O 2.0896 -1.6847 2.6192
O 3.5360 -0.5584 -0.3561
C -2.6560 1.5899 -2.0608
H 0.6614 -1.8537 -0.3967
N 3.2389 0.4722 2.2364

Vibrational wavenumbers, cm⁻¹: 39, 52, 63, 72, 101, 112, 123, 154, 159, 190, 216, 228, 236, 247, 258, 273, 285, 295, 331, 345, 367, 369, 432, 443, 455, 460, 475, 482, 512, 518, 522, 543, 587, 609, 635, 707, 720, 749, 770, 794, 812, 845, 867, 888, 906, 909, 957, 967, 991, 1000, 1009, 1053, 1063, 1076, 1092, 1105, 1119, 1129, 1140, 1143, 1163, 1180, 1194, 1201, 1230, 1246, 1258, 1269, 1294, 1296, 1320, 1331, 1346, 1362, 1371, 1383, 1398, 1402, 1405, 1418, 1443, 1473, 1484, 1488, 1498, 1500, 1506, 1511, 1516, 1522, 1533, 1555, 1613, 1667, 1715, 2936, 2958, 2969, 3040, 3043, 3054, 3089, 3096, 3098, 3099, 3100, 3104, 3117, 3136, 3153, 3155, 3405, 3489, 3504, 3525, 3614, 3615
Zero-point energy: 220.7 kcal/mol
Entropy at 298.15 K (vibrations below 60 cm^-1 counted as 60): 593.2 J/(mol K)
Rotational constants (GHz): 0.491, 0.274, 0.220

CN(C)[C@@H]1CC[C@](NC(=O)CN)(S(N)(=O)=O)[C@@H](O)C1, C10H22N4O4S

41
CN(C)[C@@H]1CC[C@](NC(=O)CN)(S(N)(=O)=O)[C@@H](O)C1 C10H22N4O4S
H -0.3489 3.7462 -3.7036
H -0.4147 1.8024 0.8170
C -0.1395 -0.1431 1.7014
H -2.0753 -2.6091 3.1966
H -0.0895 -3.0473 -0.1449
H 1.4527 -3.2529 3.6503
H 1.3930 -1.4873 3.5738
H -1.1800 -1.2399 -1.2998
C -0.9357 2.8526 -3.4857
N -0.6122 1.0895 -1.8661
C 1.2399 -2.4095 2.9944
H 1.3113 -2.0571 0.2363
C -0.4470 -1.6149 1.4030
H -2.3616 1.1901 -0.1758
H 1.5710 2.9416 -0.2297
H 0.4568 -1.3602 -1.9410
O -0.1940 3.2428 -1.2427
N -0.1139 -2.5436 2.4844
H 0.9346 0.0019 1.8223
N 1.9560 2.0964 0.1780
H -0.7583 0.5603 -2.7170
H -1.5259 -1.7015 1.2587
H -1.2907 1.9619 -5.2948
N -0.7862 1.7640 -4.4436
C -1.0647 -2.4727 3.5777
H -1.9840 3.1501 -3.4469
C -0.5344 2.4237 -2.0847
H 0.1887 1.6465 -4.6883
H 1.9611 -2.4240 2.1808
C 0.0250 0.3955 -0.7655
C -0.6306 0.7616 0.5873
H -0.6265 0.1736 2.6244
H -0.8540 -3.2723 4.2873
S 1.8292 0.8151 -0.8265
O 2.0930 1.1611 -2.1926
H 2.9011 2.1736 0.5274
O -2.0338 0.5683 0.4782
H -1.0271 -1.5202 4.1280
O 2.6067 -0.2187 -0.2134
C 0.2330 -2.0367 0.1063
C -0.1246 -1.1078 -1.0511

Vibrational wavenumbers, cm⁻¹: 29, 48, 68, 72, 77, 118, 133, 159, 168, 182, 203, 218, 236, 252, 256, 257, 270, 274, 290, 306, 315, 342, 366, 378, 391, 421, 433, 457, 478, 495, 520, 534, 553, 565, 600, 624, 671, 694, 728, 757, 795, 862, 878, 885, 905, 916, 933, 970, 973, 1001, 1032, 1067, 1071, 1087, 1096, 1118, 1120, 1125, 1135, 1156, 1176, 1178, 1185, 1190, 1216, 1227, 1255, 1286, 1298, 1305, 1316, 1328, 1346, 1364, 1373, 1381, 1398, 1406, 1410, 1426, 1431, 1448, 1474, 1485, 1486, 1489, 1490, 1501, 1508, 1514, 1526, 1546, 1564, 1664, 1744, 2945, 2954, 3035, 3048, 3053, 3058, 3069, 3069, 3077, 3082, 3098, 3108, 3110, 3118, 3129, 3144, 3484, 3512, 3525, 3607, 3624, 3830
Zero-point energy: 219.7 kcal/mol
Entropy at 298.15 K (vibrations below 60 cm^-1 counted as 60): 605.2 J/(mol K)
Rotational constants (GHz): 0.658, 0.234, 0.211

CN(C)[C@@H]1CC[C@](NC(=O)CN)(S(N)(=O)=O)[C@H](O)C1, C10H22N4O4S

41
CN(C)[C@@H]1CC[C@](NC(=O)CN)(S(N)(=O)=O)[C@H](O)C1 C10H22N4O4S
H 2.4850 -1.2384 -0.0133
H 0.8953 4.5009 -0.5194
H 0.9218 -5.6121 -0.7674
C 1.0722 0.0273 -0.0381
C -0.2739 2.0683 -0.5893
N -0.7904 3.3043 0.0032
S 0.1305 -1.2132 2.3414
H 2.2691 -1.6662 2.1507
H 0.0889 2.2764 -1.6119
C -1.3738 0.1150 0.5611
H 1.0010 -0.1475 -1.1178
H 0.9188 3.8228 1.1230
O 1.6816 -2.7115 -0.7603
H -1.2557 0.3964 -1.5716
H -1.3900 0.7431 1.4513
O 0.4032 -0.0061 3.0482
O 2.3480 -0.3754 0.4090
C 0.4647 -2.8572 -0.7238
C 0.9013 1.5117 0.2245
N 1.4454 -2.1566 2.4783
C -0.1995 -4.0485 -1.4095
H 0.7383 1.6693 1.2904
H 1.5405 -4.8452 -2.0491
H -2.5275 3.3566 -1.1958
H -2.3587 1.4792 -0.7562
H 1.3271 -3.0637 2.0511
H -0.1719 5.1470 0.7393
C 0.2758 4.2342 0.3517
H -1.3466 -2.3235 -0.0392
H -1.0666 -4.3732 -0.8334
C -1.3852 1.0041 -0.6732
H -2.0806 4.8798 -0.4424
N -0.4014 -1.9915 -0.1462
H -1.1670 4.2877 -1.8440
C -1.6861 3.9858 -0.9207
H -0.5786 -3.6829 -2.3663
C -0.1102 -0.7655 0.5834
H -2.2556 -0.5245 0.6103
H 1.8339 2.0010 -0.0478
O -0.9963 -2.0335 2.6641
N 0.6732 -5.1747 -1.6444

Vibrational wavenumbers, cm⁻¹: 30, 42, 60, 66, 72, 82, 104, 147, 180, 190, 204, 221, 227, 239, 260, 268, 282, 294, 303, 336, 345, 352, 363, 394, 419, 448, 458, 476, 506, 510, 523, 553, 566, 593, 606, 627, 656, 703, 732, 772, 778, 881, 890, 897, 912, 919, 938, 970, 993, 995, 1055, 1067, 1071, 1094, 1106, 1114, 1122, 1132, 1140, 1147, 1162, 1185, 1187, 1199, 1212, 1244, 1254, 1267, 1299, 1301, 1312, 1358, 1364, 1368, 1377, 1389, 1398, 1401, 1413, 1416, 1445, 1472, 1475, 1476, 1491, 1493, 1500, 1503, 1513, 1519, 1526, 1556, 1600, 1680, 1728, 2897, 2937, 2943, 3003, 3042, 3046, 3060, 3073, 3092, 3092, 3095, 3113, 3125, 3130, 3145, 3152, 3508, 3511, 3589, 3602, 3633, 3647
Zero-point energy: 220.1 kcal/mol
Entropy at 298.15 K (vibrations below 60 cm^-1 counted as 60): 608.1 J/(mol K)
Rotational constants (GHz): 0.550, 0.229, 0.201